**Calculated isomers of C15H23NO2 (gas phase, 298.15 K, from a machine-learned potential, ±0.8 kcal/mol)**

isomer,relative enthalpy (kcal/mol)
OC[C@H]1CCC[C@@H](OCc2ccccc2)NCC1,0.0
CNC[C@H](C)c1ccc(O[C@H]2CCCOC2)cc1,1.0
O=[N+]([O-])[C@H]1CCCC[C@@H](C#CC2CCCCC2)C1,68.5